## Isomers of C8H13NO2 (calculated, isolated molecules, 298.15 K, machine-learned potential, ±0.2 kcal/mol)

isomer	enthalpy above the lowest of these (kcal/mol)
CC(=O)/C=C/[C@H](C=O)N(C)C	0.0
CC(=O)/C=C\[C@H](C=O)N(C)C	1.3